Conformers, calculated (isolated molecules, atoms numbered as in the SMILES, hydrogens last, from a machine-learned potential, ±0.4 kJ/mol)

C[Si](C)(C)CC=C=C[C@H]1CO1

{"conformer": "1", "shape": "C1-Si2-C5-C6 56°; Si2-C5-C6-C7 102°; C7-C8-C9-C10 153°", "energy_above_the_lowest_kj_per_mol": 0.00}
{"conformer": "2", "shape": "C1-Si2-C5-C6 -55°; Si2-C5-C6-C7 -99°; C7-C8-C9-C10 154°", "energy_above_the_lowest_kj_per_mol": 0.31}
{"conformer": "3", "shape": "C1-Si2-C5-C6 61°; Si2-C5-C6-C7 -102°; C7-C8-C9-C10 153°", "energy_above_the_lowest_kj_per_mol": 0.39}
{"conformer": "4", "shape": "C1-Si2-C5-C6 -176°; Si2-C5-C6-C7 -100°; C7-C8-C9-C10 25°", "energy_above_the_lowest_kj_per_mol": 5.97}
{"conformer": "5", "shape": "C1-Si2-C5-C6 -59°; Si2-C5-C6-C7 -97°; C7-C8-C9-C10 83°", "energy_above_the_lowest_kj_per_mol": 10.76}

C[Si](C)(C)CC=C=CCCO

{"conformer": "1", "shape": "C1-Si2-C5-C6 54°; Si2-C5-C6-C7 -120°; C7-C8-C9-C10 -21°; C8-C9-C10-O11 -64°; C9-C10-O11-H29 54°", "energy_above_the_lowest_kj_per_mol": 0.00}
{"conformer": "2", "shape": "C1-Si2-C5-C6 -58°; Si2-C5-C6-C7 -105°; C7-C8-C9-C10 -110°; C8-C9-C10-O11 63°; C9-C10-O11-H29 -48°", "energy_above_the_lowest_kj_per_mol": 0.60}
{"conformer": "3", "shape": "C1-Si2-C5-C6 -56°; Si2-C5-C6-C7 -100°; C7-C8-C9-C10 -99°; C8-C9-C10-O11 -59°; C9-C10-O11-H29 67°", "energy_above_the_lowest_kj_per_mol": 3.82}
{"conformer": "4", "shape": "C1-Si2-C5-C6 -55°; Si2-C5-C6-C7 -97°; C7-C8-C9-C10 -112°; C8-C9-C10-O11 -63°; C9-C10-O11-H29 176°", "energy_above_the_lowest_kj_per_mol": 4.61}
{"conformer": "5", "shape": "C1-Si2-C5-C6 -64°; Si2-C5-C6-C7 102°; C7-C8-C9-C10 -110°; C8-C9-C10-O11 -176°; C9-C10-O11-H29 -178°", "energy_above_the_lowest_kj_per_mol": 5.72}

C[Si](C)(C)CC=C=CO

{"conformer": "1", "shape": "C1-Si2-C5-C6 -63°; Si2-C5-C6-C7 97°; C7-C8-O9-H23 -1°", "energy_above_the_lowest_kj_per_mol": 0.00}
{"conformer": "2", "shape": "C1-Si2-C5-C6 58°; Si2-C5-C6-C7 -101°; C7-C8-O9-H23 -2°", "energy_above_the_lowest_kj_per_mol": 0.13}
{"conformer": "3", "shape": "C1-Si2-C5-C6 59°; Si2-C5-C6-C7 106°; C7-C8-O9-H23 0°", "energy_above_the_lowest_kj_per_mol": 0.18}
{"conformer": "4", "shape": "C1-Si2-C5-C6 66°; Si2-C5-C6-C7 -92°; C7-C8-O9-H23 179°", "energy_above_the_lowest_kj_per_mol": 8.00}

C[Si](C)(C)CC=C=CS

{"conformer": "1", "shape": "C1-Si2-C5-C6 -62°; Si2-C5-C6-C7 -104°; C7-C8-S9-H23 -3°", "energy_above_the_lowest_kj_per_mol": 0.00}
{"conformer": "2", "shape": "C1-Si2-C5-C6 -56°; Si2-C5-C6-C7 -101°; C7-C8-S9-H23 1°", "energy_above_the_lowest_kj_per_mol": 0.79}

C[Si](C)(C)CC=C=Cc1cccs1

{"conformer": "1", "shape": "C1-Si2-C5-C6 179°; Si2-C5-C6-C7 103°; C7-C8-C9-C10 -178°", "energy_above_the_lowest_kj_per_mol": 0.00}
{"conformer": "2", "shape": "C1-Si2-C5-C6 179°; Si2-C5-C6-C7 4°; C7-C8-C9-C10 -175°", "energy_above_the_lowest_kj_per_mol": 1.56}
{"conformer": "3", "shape": "C1-Si2-C5-C6 -57°; Si2-C5-C6-C7 114°; C7-C8-C9-C10 3°", "energy_above_the_lowest_kj_per_mol": 3.41}
{"conformer": "4", "shape": "C1-Si2-C5-C6 176°; Si2-C5-C6-C7 101°; C7-C8-C9-C10 3°", "energy_above_the_lowest_kj_per_mol": 3.81}

Cc1ccc(C=C=CCC=O)cc1

{"conformer": "1", "shape": "C4-C5-C6-C7 -178°; C7-C8-C9-C10 -125°; C8-C9-C10-O11 0°", "energy_above_the_lowest_kj_per_mol": 0.00}
{"conformer": "2", "shape": "C4-C5-C6-C7 -4°; C7-C8-C9-C10 104°; C8-C9-C10-O11 119°", "energy_above_the_lowest_kj_per_mol": 0.92}
{"conformer": "3", "shape": "C4-C5-C6-C7 3°; C7-C8-C9-C10 -98°; C8-C9-C10-O11 -119°", "energy_above_the_lowest_kj_per_mol": 0.93}
{"conformer": "4", "shape": "C4-C5-C6-C7 0°; C7-C8-C9-C10 -109°; C8-C9-C10-O11 -115°", "energy_above_the_lowest_kj_per_mol": 1.25}
{"conformer": "5", "shape": "C4-C5-C6-C7 -179°; C7-C8-C9-C10 -129°; C8-C9-C10-O11 -3°", "energy_above_the_lowest_kj_per_mol": 1.25}